Molecules relaxed and distorted: calculated positions (Å); atoms in the order of the SMILES, hydrogens last

**C#CC[C@@](N)(O)CC=O**

1.389 eV higher:
18
positions
C 1.268 -1.423 -2.649
C 0.915 -0.371 -2.039
C 0.569 0.810 -1.168
C -0.357 0.478 0.034
N -0.470 1.720 0.715
O -1.517 -0.079 -0.527
C 0.344 -0.526 0.934
C -0.361 -0.916 2.106
O -1.534 -0.709 2.334
H 1.499 -2.162 -3.173
H 1.427 1.369 -0.893
H -0.080 1.462 -1.861
H -1.107 1.507 1.509
H -1.015 2.389 0.078
H -1.999 -0.317 0.197
H 1.393 -0.052 1.315
H 0.707 -1.409 0.342
H 0.193 -1.639 2.766

Relaxed:
18
positions
C 1.281 -1.335 -2.638
C 0.942 -0.367 -2.006
C 0.557 0.802 -1.222
C -0.301 0.467 0.000
N -0.509 1.698 0.730
O -1.493 -0.106 -0.516
C 0.416 -0.530 0.906
C -0.383 -0.980 2.091
O -1.545 -0.693 2.289
H 1.567 -2.185 -3.205
H 1.447 1.330 -0.882
H -0.020 1.485 -1.847
H -1.128 1.530 1.513
H -0.972 2.368 0.128
H -2.041 -0.324 0.245
H 1.355 -0.108 1.274
H 0.676 -1.424 0.333
H 0.150 -1.627 2.807

**CC[C@@H]1C(=O)N[C@@H]1CO**

Relaxed:
20
positions
C -0.574 -2.622 0.462
C 0.180 -1.299 0.516
C -0.758 -0.129 0.282
C -1.248 0.068 -1.167
O -1.826 -0.607 -1.980
N -0.749 1.340 -1.200
C -0.189 1.315 0.149
C 1.306 1.489 0.193
O 1.563 2.837 -0.179
H 0.102 -3.464 0.600
H -1.076 -2.735 -0.498
H -1.333 -2.667 1.243
H 0.668 -1.186 1.487
H 0.968 -1.301 -0.238
H -1.597 -0.170 0.976
H -0.746 2.048 -1.914
H -0.655 2.041 0.815
H 1.783 0.797 -0.505
H 1.673 1.283 1.204
H 2.510 2.963 -0.248

1.330 eV higher:
20
positions
C -0.519 -2.675 0.445
C 0.152 -1.246 0.494
C -0.722 -0.140 0.340
C -1.329 0.110 -1.121
O -1.841 -0.600 -1.982
N -0.762 1.361 -1.212
C -0.169 1.244 0.193
C 1.327 1.462 0.219
O 1.517 2.765 -0.201
H 0.073 -3.450 0.604
H -1.087 -2.676 -0.448
H -1.270 -2.671 1.238
H 0.770 -1.215 1.451
H 0.918 -1.325 -0.202
H -1.546 -0.200 1.034
H -0.763 2.064 -1.947
H -0.610 2.059 0.874
H 1.818 0.821 -0.457
H 1.590 1.272 1.215
H 2.558 2.893 -0.143